Computed positions (Å), relaxed molecules. Atoms in no particular order

Positions:
C1 -0.12 -0.67 -0.47
S2 -1.12 -2.10 0.06
C3 1.88 -1.43 0.87
H4 -1.14 -2.51 -2.29
H5 0.15 2.88 1.83
C6 -0.85 -3.09 -1.42
H7 2.97 -1.37 0.89
O8 -2.53 -1.65 0.00
C9 1.30 -0.60 1.98
H10 -1.92 1.96 -1.25
H11 1.64 -2.48 1.05
H12 -1.50 0.47 0.69
H13 1.61 -1.73 -1.26
H14 -0.50 -0.43 -1.46
C15 -0.43 2.97 0.92
C16 -0.10 1.87 -0.09
H17 -1.49 2.93 1.18
H18 0.18 -3.41 -1.48
C19 -0.42 0.48 0.50
H20 1.90 -0.07 -0.80
H21 -0.51 1.49 -2.20
H22 -0.70 3.16 -1.71
H23 -0.08 0.79 2.68
H24 0.98 1.91 -0.28
H25 -1.50 -3.96 -1.32
C26 0.28 0.24 1.81
H27 -0.23 3.95 0.49
C28 -0.85 2.13 -1.39
H29 1.73 -0.73 2.96
C30 1.38 -0.98 -0.50

Bonds of each atom but hydrogen, with their lengths:
C1: S2 1.82, H14 1.09, C19 1.53, C30 1.53
S2: C1 1.82, C6 1.80, O8 1.48
C3: H7 1.09, C9 1.50, H11 1.09, C30 1.53
C6: S2 1.80, H4 1.09, H18 1.08, H25 1.09
O8: S2 1.48
C9: C3 1.50, C26 1.33, H29 1.08
C15: H5 1.08, C16 1.53, H17 1.09, H27 1.09
C16: C15 1.53, C19 1.54, H24 1.10, C28 1.52
C19: C1 1.53, H12 1.10, C16 1.54, C26 1.50
C26: C9 1.33, C19 1.50, H23 1.09
C28: H10 1.09, C16 1.52, H21 1.09, H22 1.09
C30: C1 1.53, C3 1.53, H13 1.09, H20 1.09

Double bonds: S2=O8, C9=C26

SMILES: CC(C)[C@@H]1C=CCC[C@H]1[S@](C)=O

Atoms in the order of the SMILES: C28, C16, C15, C19, C26, C9, C3, C30, C1, S2, C6, O8

Positions:
H1 1.03 -1.04 2.55
H2 -3.58 -0.36 -1.70
O3 -2.02 -1.56 -2.08
H4 -1.48 1.00 -1.77
C5 -2.67 -0.67 -1.19
H6 2.42 -0.01 2.89
H7 2.72 1.56 -0.93
P8 2.10 -0.29 0.52
H9 -0.32 1.34 0.42
H10 0.90 -2.37 -0.52
H11 0.88 0.72 2.41
C12 2.50 1.46 0.13
H13 -1.27 -1.93 -1.60
C14 0.48 -0.46 -0.39
H15 1.70 2.15 0.40
C16 1.54 -0.13 2.26
H17 -2.53 1.29 -0.39
C18 -0.69 0.35 0.13
C19 -1.85 0.56 -0.84
O20 0.11 -1.85 -0.34
H21 -1.06 -0.13 1.05
H22 -2.97 -1.19 -0.28
H23 3.40 1.74 0.69
H24 0.68 -0.17 -1.43

Bonds of each atom but hydrogen, with their lengths:
O3: C5 1.42, H13 0.96
C5: H2 1.09, O3 1.42, C19 1.52, H22 1.09
P8: C12 1.84, C14 1.87, C16 1.83
C12: H7 1.09, P8 1.84, H15 1.09, H23 1.10
C14: P8 1.87, C18 1.52, O20 1.44, H24 1.10
C16: H1 1.08, H6 1.09, P8 1.83, H11 1.09
C18: H9 1.10, C14 1.52, C19 1.53, H21 1.10
C19: H4 1.09, C5 1.52, H17 1.09, C18 1.53
O20: H10 0.96, C14 1.44

SMILES: CP(C)[C@@H](O)CCCO

Atoms in the order of the SMILES: C16, P8, C12, C14, O20, C18, C19, C5, O3